Electron affinities of radicals (computed, gas phase, 298.15 K, ±0.5 kcal/mol)

radical	anion	electron affinity (kcal/mol)
[CH2]C(=O)C(C)(O)O	[CH2-]C(=O)C(C)(O)O	56.7
[CH2]C(=O)C(O)(O)CBr	[CH2-]C(=O)C(O)(O)CBr	62.3
[CH2]C(=O)C(O)(O)CC(F)F	[CH2-]C(=O)C(O)(O)CC(F)F	62.6
CC(=O)C([O])(O)CC(F)F	CC(=O)C([O-])(O)CC(F)F	75.2
[CH2]C(=O)C(O)(O)CS(C)=O	[CH2-]C(=O)C(O)(O)CS(C)=O	60.6
CC(=O)C([O])(O)CS(C)=O	CC(=O)C([O-])(O)CS(C)=O	73.0
CC(=O)C(O)(O)[CH]S(C)=O	CC(=O)C(O)(O)[CH-]S(C)=O	53.7
[CH2]S(=O)CC(O)(O)C(C)=O	[CH2-]S(=O)CC(O)(O)C(C)=O	55.0
[CH2]C(=O)CC(O)(O)CNC(C)=O	[CH2-]C(=O)CC(O)(O)CNC(C)=O	64.5
CC(=O)[CH]C(O)(O)CNC(C)=O	CC(=O)[CH-]C(O)(O)CNC(C)=O	59.8
CC(=O)CC([O])(O)CNC(C)=O	CC(=O)CC([O-])(O)CNC(C)=O	74.2
CC(=O)CC(O)(O)C[N]C(C)=O	CC(=O)CC(O)(O)C[N-]C(C)=O	81.0
[CH2]C(=O)NCC(O)(O)CC(C)=O	[CH2-]C(=O)NCC(O)(O)CC(C)=O	52.8
[CH2]C(=O)CC(O)(O)C[SiH3]	[CH2-]C(=O)CC(O)(O)C[SiH3]	61.7
CC(=O)[CH]C(O)(O)C[SiH3]	CC(=O)[CH-]C(O)(O)C[SiH3]	62.0
CC(=O)CC([O])(O)C[SiH3]	CC(=O)CC([O-])(O)C[SiH3]	71.0
CC(=O)[CH]CC(O)(O)B(O)O	CC(=O)[CH-]CC(O)(O)B(O)O	59.8
CC(=O)CCC([O])(O)B(O)O	CC(=O)CCC([O-])(O)B(O)O	62.1
CC(=O)CCC(O)(O)B([O])O	CC(=O)CCC(O)(O)B([O-])O	85.3
[CH2]C(=O)CCC(O)(O)NC(C)=O	[CH2-]C(=O)CCC(O)(O)NC(C)=O	64.6
CC(=O)[CH]CC(O)(O)NC(C)=O	CC(=O)[CH-]CC(O)(O)NC(C)=O	59.9
CC(=O)CCC([O])(O)NC(C)=O	CC(=O)CCC([O-])(O)NC(C)=O	73.1
CC(=O)CCC(O)(O)[N]C(C)=O	CC(=O)CCC(O)(O)[N-]C(C)=O	81.7
[CH2]C(=O)NC(O)(O)CCC(C)=O	[CH2-]C(=O)NC(O)(O)CCC(C)=O	52.2